Computed proton affinities (gas phase, 298.15 K, ±0.6 kcal/mol)

CC(=O)NCC=CCN:

ion formed: atom, proton affinity (kcal/mol)
CC(=O)NCC=CC[NH3+]: N, 239.1
CC(=[OH+])NCC=CCN: O, 226.0

COCC(=O)Nc1cccc(C(N)=O)c1:

COCC(=O)Nc1cccc(C(N)=[OH+])c1: O, 218.5
COCC(=[OH+])Nc1cccc(C(N)=O)c1: O, 212.4

CN(CC1CO1)C(=O)CC(C)(C)C:

CN(CC1CO1)C(=[OH+])CC(C)(C)C: O, 226.2

COC(=O)C1CCC(C(=O)O)C(SC)C1:

COC(=O)C1CCC(C(=O)O)C([SH+]C)C1: S, 209.5
COC(=[OH+])C1CCC(C(=O)O)C(SC)C1: O, 201.4

CCC(c1nnns1)(c1nnoc1C(F)(F)F)C(C)(O)NNC:

CCC(c1nnns1)(c1nnoc1C(F)(F)F)C(C)(O)N[NH2+]C: N, 221.4
CCC(c1nnns1)(c1nnoc1C(F)(F)F)C(C)(O)[NH2+]NC: N, 219.6
CCC(c1[nH+]nns1)(c1nnoc1C(F)(F)F)C(C)(O)NNC: N, 214.5
CCC(c1n[nH+]ns1)(c1nnoc1C(F)(F)F)C(C)(O)NNC: N, 210.9
CCC(c1nnns1)(c1[nH+]noc1C(F)(F)F)C(C)(O)NNC: N, 206.2
CCC(c1nn[nH+]s1)(c1nnoc1C(F)(F)F)C(C)(O)NNC: N, 203.0
CCC(c1nnns1)(c1n[nH+]oc1C(F)(F)F)C(C)(O)NNC: N, 188.0

C#Cc1cnc(C(=O)OC)cn1:

C#Cc1c[nH+]c(C(=O)OC)cn1: N, 213.6
C#Cc1cnc(C(=O)OC)c[nH+]1: N, 210.8
C#Cc1cnc(C(=[OH+])OC)cn1: O, 205.3
C#Cc1cnc(C(=O)[OH+]C)cn1: O, 187.2

O=C1C=CCC(c2ccc([N+](=O)[O-])cc2)C1:

O=[N+]([O-])c1ccc(C2CC=CC(=[OH+])C2)cc1: O, 201.7

c1ncc2c(n1)C1CCCCC1CCCN2:

c1ncc2c([nH+]1)C1CCCCC1CCCN2: N, 226.5
c1nc2c(c[nH+]1)NCCCC1CCCCC21: N, 224.4
c1ncc2c(n1)C1CCCCC1CCC[NH2+]2: N, 217.0